# Heats of reaction, computed (isolated molecules, 298.15 K, machine-learned potential, ±0.6 kcal/mol)

reaction,reaction enthalpy (kcal/mol),Gibbs energy of reaction (kcal/mol)
ON=Cc1cnco1 + ClCl (chlorine) = ON=Cc1cnc(Cl)o1 + Cl (hydrogen chloride),-25.7,-25.2
ON=Cc1cnco1 + [H][H] (hydrogen) = ONCc1cnco1,-12.1,-4.2
ON=Cc1cnco1 + O[N+](=O)[O-] (nitric acid) = O=[N+]([O-])c1ncc(C=NO)o1 + O (water),-18.7,-17.5
ON=Cc1cnco1 + O[N+](=O)[O-] (nitric acid) = O=[N+]([O-])c1ncoc1C=NO + O (water),-22.7,-21.7
ON=Cc1cnco1 + ClCl (chlorine) = ON=Cc1ocnc1Cl + Cl (hydrogen chloride),-25.2,-25.1
ON=Cc1cnco1 + C (methane) = C=NO + Cc1cnco1,6.3,3.9